Conformers, calculated (gas phase, atoms numbered as in the SMILES, hydrogens last, ±0.4 kJ/mol)

Clc1ccc([C@@H]2CC[C@@H]2Oc2ccccc2)cc1:

| conformer | shape | ΔE (kJ/mol) |
| --- | --- | --- |
| 1 | C4-C5-C6-C7 29°; C8-C9-O10-C11 -176°; C9-O10-C11-C12 -7° | 0.0 |
| 2 | C4-C5-C6-C7 -139°; C8-C9-O10-C11 175°; C9-O10-C11-C12 -174° | 0.2 |
| 3 | C4-C5-C6-C7 155°; C8-C9-O10-C11 79°; C9-O10-C11-C12 -3° | 5.2 |
| 4 | C4-C5-C6-C7 -2°; C8-C9-O10-C11 78°; C9-O10-C11-C12 1° | 6.1 |

CN(C)c1ccc(CCl)cc1:

| conformer | shape | ΔE (kJ/mol) |
| --- | --- | --- |
| 1 | C1-N2-C4-C5 -17°; C6-C7-C8-Cl9 89° | 0.0 |
| 2 | C1-N2-C4-C5 164°; C6-C7-C8-Cl9 85° | 0.3 |

CC(=O)C[C@@H](CO)S(C)(=O)=O:

| conformer | shape | ΔE (kJ/mol) |
| --- | --- | --- |
| 1 | C1-C2-C4-C5 156°; C2-C4-C5-C6 172°; C4-C5-C6-O7 -171°; C5-C6-O7-H20 -72°; C4-C5-S8-C9 111°; hydrogen bond O7-H···O10 2.05 Å | 0.0 |
| 2 | C1-C2-C4-C5 -168°; C2-C4-C5-C6 73°; C4-C5-C6-O7 50°; C5-C6-O7-H20 59°; C4-C5-S8-C9 163°; hydrogen bond O7-H···O10 2.02 Å | 1.5 |
| 3 | C1-C2-C4-C5 -180°; C2-C4-C5-C6 149°; C4-C5-C6-O7 47°; C5-C6-O7-H20 60°; C4-C5-S8-C9 54°; hydrogen bond O7-H···O10 2.12 Å | 5.9 |

C[Si](C)(C)c1ncnc2ccccc12:

| conformer | shape | ΔE (kJ/mol) |
| --- | --- | --- |
| 1 | C1-Si2-C5-N6 0° | 0.0 |
| 2 | C1-Si2-C5-N6 157° | 3.0 |

Sc1ncccc1-c1ccco1:

| conformer | shape | ΔE (kJ/mol) |
| --- | --- | --- |
| 1 | H13-S1-C2-N3 1°; C6-C7-C8-C9 159° | 0.0 |
| 2 | H13-S1-C2-N3 -7°; C6-C7-C8-C9 32° | 6.2 |
| 3 | H13-S1-C2-N3 -175°; C6-C7-C8-C9 -44° | 11.2 |

CC(C)(C)[C@@H]1CC[C@@H](S(=O)(=O)NC2CCCCC2)CO1:

| conformer | shape | ΔE (kJ/mol) |
| --- | --- | --- |
| 1 | C1-C2-C5-C6 -58°; C7-C8-S9-O10 -56°; C8-S9-N12-C13 -105°; S9-N12-C13-C14 151°; C2 on C5 equatorial; S9 on C8 equatorial; N12 on C13 axial | 0.0 |
| 2 | C1-C2-C5-C6 62°; C7-C8-S9-O10 -50°; C8-S9-N12-C13 104°; S9-N12-C13-C14 86°; C2 on C5 equatorial; S9 on C8 equatorial; N12 on C13 axial | 0.3 |
| 3 | C1-C2-C5-C6 63°; C7-C8-S9-O10 73°; C8-S9-N12-C13 92°; S9-N12-C13-C14 87°; C2 on C5 equatorial; S9 on C8 equatorial; N12 on C13 axial | 0.5 |
| 4 | C1-C2-C5-C6 176°; C7-C8-S9-O10 68°; C8-S9-N12-C13 93°; S9-N12-C13-C14 86° | 19.6 |
| 5 | C1-C2-C5-C6 -176°; C7-C8-S9-O10 -54°; C8-S9-N12-C13 -106°; S9-N12-C13-C14 155° | 21.8 |